**Tautomers, calculated (isolated molecules, 298.15 K, ±0.3 to 0.7 kcal/mol)**

{"tautomer_a": "NCC#CC=CO", "tautomer_b": "NCC#CCC=O", "delta_h_a_to_b_kcal_per_mol": -1.1, "delta_g_a_to_b_kcal_per_mol": -1.9}
{"tautomer_a": "C=C(O)NCOc1cccc(C(C)(C)C)c1", "tautomer_b": "CC(=O)NCOc1cccc(C(C)(C)C)c1", "delta_h_a_to_b_kcal_per_mol": -27.0, "delta_g_a_to_b_kcal_per_mol": -27.4}
{"tautomer_a": "CC(O)=NCOc1cccc(C(C)(C)C)c1", "tautomer_b": "CC(=O)NCOc1cccc(C(C)(C)C)c1", "delta_h_a_to_b_kcal_per_mol": -12.6, "delta_g_a_to_b_kcal_per_mol": -13.3}
{"tautomer_a": "C=C(O)c1cc(C#N)[nH]n1", "tautomer_b": "CC(=O)c1cc(C#N)[nH]n1", "delta_h_a_to_b_kcal_per_mol": -10.4, "delta_g_a_to_b_kcal_per_mol": -11.1}
{"tautomer_a": "CC(O)=C1C=C(C#N)N=N1", "tautomer_b": "CC(=O)c1cc(C#N)[nH]n1", "delta_h_a_to_b_kcal_per_mol": -20.0, "delta_g_a_to_b_kcal_per_mol": -20.5}
{"tautomer_a": "CC(=O)c1cc(C#N)n[nH]1", "tautomer_b": "CC(=O)c1cc(C#N)[nH]n1", "delta_h_a_to_b_kcal_per_mol": 1.8, "delta_g_a_to_b_kcal_per_mol": 1.6}
{"tautomer_a": "C=C(O)C1C=C(C#N)N=N1", "tautomer_b": "CC(=O)c1cc(C#N)[nH]n1", "delta_h_a_to_b_kcal_per_mol": -42.7, "delta_g_a_to_b_kcal_per_mol": -43.1}
{"tautomer_a": "N=C1CC=CC=C1C(=O)O", "tautomer_b": "Nc1ccccc1C(=O)O", "delta_h_a_to_b_kcal_per_mol": -28.3, "delta_g_a_to_b_kcal_per_mol": -28.0}
{"tautomer_a": "N=C1C=CC=CC1C(=O)O", "tautomer_b": "Nc1ccccc1C(=O)O", "delta_h_a_to_b_kcal_per_mol": -31.3, "delta_g_a_to_b_kcal_per_mol": -31.2}
{"tautomer_a": "COC(O)=CC(=O)Cl", "tautomer_b": "COC(=O)CC(=O)Cl", "delta_h_a_to_b_kcal_per_mol": -7.4, "delta_g_a_to_b_kcal_per_mol": -8.7}
{"tautomer_a": "COC(=O)C=C(O)Cl", "tautomer_b": "COC(=O)CC(=O)Cl", "delta_h_a_to_b_kcal_per_mol": -5.3, "delta_g_a_to_b_kcal_per_mol": -6.7}
{"tautomer_a": "CCOC(C#N)C(O)=Nc1nnsc1NOC", "tautomer_b": "CCOC(C#N)C(=O)Nc1nnsc1NOC", "delta_h_a_to_b_kcal_per_mol": -8.7, "delta_g_a_to_b_kcal_per_mol": -8.7}
{"tautomer_a": "CCOC(C#N)=C(O)N=c1[nH][nH]sc1=NOC", "tautomer_b": "CCOC(C#N)C(=O)Nc1nnsc1NOC", "delta_h_a_to_b_kcal_per_mol": -29.7, "delta_g_a_to_b_kcal_per_mol": -28.9}
{"tautomer_a": "CCOC(C#N)C(=O)N=c1[nH][nH]sc1=NOC", "tautomer_b": "CCOC(C#N)C(=O)Nc1nnsc1NOC", "delta_h_a_to_b_kcal_per_mol": -19.7, "delta_g_a_to_b_kcal_per_mol": -19.4}
{"tautomer_a": "CCOC(C#N)C(O)=Nc1n[nH]sc1=NOC", "tautomer_b": "CCOC(C#N)C(=O)Nc1nnsc1NOC", "delta_h_a_to_b_kcal_per_mol": -15.8, "delta_g_a_to_b_kcal_per_mol": -15.6}